**Bond dissociation enthalpies (computed, isolated molecules, 298.15 K, some bonds left out, ±0.02 eV)**

CC(C)COCC(=O)O

bond: radicals formed; bond dissociation enthalpy (eV)
C-O: CC(C)C[O] + [CH2]C(=O)O; 3.436
C-C: C[CH]C + [CH2]OCC(=O)O; 3.764
C-C: [CH2]OCC(C)C + O=[C]O; 3.773
C-H: CC(C)CO[CH]C(=O)O + [H]; 3.775
C-O: [CH2]C(C)C + [O]CC(=O)O; 3.800
C-C: [CH3] + C[CH]COCC(=O)O; 3.874
C-H: CC(C)[CH]OCC(=O)O + [H]; 4.173
C-H: C[C](C)COCC(=O)O + [H]; 4.224
C-H: [CH2]C(C)COCC(=O)O + [H]; 4.411
C-O: CC(C)COC[C]=O + [OH]; 4.692

CC(C)COCC(F)F

C-O: CC(C)C[O] + [CH2]C(F)F; 3.721
C-C: C[CH]C + [CH2]OCC(F)F; 3.751
C-O: [CH2]C(C)C + [O]CC(F)F; 3.791
C-C: [CH3] + C[CH]COCC(F)F; 3.890
C-C: [CH2]OCC(C)C + F[CH]F; 3.929
C-H: CC(C)CO[CH]C(F)F + [H]; 4.135
C-H: CC(C)[CH]OCC(F)F + [H]; 4.177
C-H: C[C](C)COCC(F)F + [H]; 4.233
C-H: [CH2]C(C)COCC(F)F + [H]; 4.417
C-H: CC(C)COC[C](F)F + [H]; 4.434
C-F: CC(C)COC[CH]F + [F]; 5.235